Enthalpies of isomers, calculated (isolated molecules, 298.15 K)

C10H19ClN2O2 (±0.011 eV)

| isomer | ΔH relative to the lowest isomer listed (eV) |
| --- | --- |
| CCN1CC[C@]2(Cl)OCC[C@H](O)[C@]2(N)C1 | 0.302 |
| CCN1CC[C@]2(Cl)OCC[C@@H](O)[C@@]2(N)C1 | 0.184 |
| CCN1CC[C@]2(Cl)OCC[C@@H](O)[C@]2(N)C1 | 0.103 |
| CCN1CC[C@]2(Cl)OCC[C@H](O)[C@@]2(N)C1 | 0.000 |

C16H26N2O4S (±0.014 eV)

| isomer | ΔH relative to the lowest isomer listed (eV) |
| --- | --- |
| O=C(O[C@H]1COC[C@H]2CSCCC[C@H]21)N1CCC[C@H]2OCN[C@@H]21 | 0.387 |
| O=C(O[C@H]1COC[C@@H]2CSCCC[C@H]21)N1CCC[C@H]2OCN[C@@H]21 | 0.262 |
| O=C(O[C@H]1COC[C@H]2CSCCC[C@@H]21)N1CCC[C@H]2OCN[C@H]21 | 0.033 |
| O=C(O[C@H]1COC[C@H]2CSCCC[C@H]21)N1CCC[C@H]2OCN[C@H]21 | 0.000 |

C17H28S2 (±0.013 eV)

| isomer | ΔH relative to the lowest isomer listed (eV) |
| --- | --- |
| C1CC[C@H]2CCC(S[C@]34CSCC[C@H]3C4)CC[C@@H]2C1 | 0.005 |
| C1CC[C@@H]2CC[C@H](S[C@]34CSCC[C@H]3C4)CC[C@@H]2C1 | 0.000 |

C7H12O3S (±0.009 eV)

| isomer | ΔH relative to the lowest isomer listed (eV) |
| --- | --- |
| C#CCC[C@H](O)[C@H](O)[S@@](C)=O | 0.076 |
| C#CCC[C@H](O)[C@@H](O)[S@](C)=O | 0.056 |
| C#CCC[C@H](O)[C@H](O)[S@](C)=O | 0.038 |
| C#CCC[C@H](O)[C@@H](O)[S@@](C)=O | 0.000 |

C12H16N2 (±0.01 eV)

| isomer | ΔH relative to the lowest isomer listed (eV) |
| --- | --- |
| c1cc2c(nn1)CC[C@H]1CCCC[C@H]21 | 0.058 |
| c1cc2c(nn1)CC[C@H]1CCCC[C@@H]21 | 0.000 |

C9H12N2O2 (±0.02 eV)

| isomer | ΔH relative to the lowest isomer listed (eV) |
| --- | --- |
| CC(=O)COc1ccccc1NN | 1.594 |
| COC[C@H](C)c1nccnc1C=O | 1.296 |
| COC(=O)CN(C)c1cccnc1 | 0.679 |
| CCc1nc(CCO)cnc1C=O | 0.626 |
| O=C(Oc1ncc[nH]1)C1CCCC1 | 0.000 |

C12H13N (±0.01 eV)

| isomer | ΔH relative to the lowest isomer listed (eV) |
| --- | --- |
| C=C/C=C(\c1ccncc1)C1CC1 | 0.041 |
| C=C/C=C(/c1ccncc1)C1CC1 | 0.000 |

C3H9NO2 (±0.013 eV)

| isomer | ΔH relative to the lowest isomer listed (eV) |
| --- | --- |
| COOCCN | 3.268 |
| NCCCOO | 2.842 |
| COCNCO | 0.823 |
| OCCNCO | 0.609 |
| NC(CO)CO | 0.436 |
| N[C@H](O)CCO | 0.161 |
| C[C@H](O)[C@@H](N)O | 0.000 |